Conformers (computed, isolated molecules, atoms numbered as in the SMILES, hydrogens last, ±0.4 kJ/mol):

**C[Si](C)(C)BCc1ccc(N)cc1**

conformer: shape, relative energy (kJ/mol)
- 1: C1-Si2-B5-C6 -9°; Si2-B5-C6-C7 -88°; B5-C6-C7-C8 -79°; C9-C10-N11-H28 157°, 0.00
- 2: C1-Si2-B5-C6 -37°; Si2-B5-C6-C7 0°; B5-C6-C7-C8 -76°; C9-C10-N11-H28 -28°, 11.46

**C=CCC(=O)[C@]1(C#N)C[C@H](N(C)C)C[C@H](OC)CN1**

- 1: C1-C2-C3-C4 126°; C2-C3-C4-O5 27°; C3-C4-C6-C7 64°; C9-C10-N11-C12 -79°; C14-C15-O16-C17 82°; hydrogen bond N19-H···O5 2.07 Å, 0.00
- 2: C1-C2-C3-C4 113°; C2-C3-C4-O5 106°; C3-C4-C6-C7 -31°; C9-C10-N11-C12 -56°; C14-C15-O16-C17 69°, 0.56
- 3: C1-C2-C3-C4 -126°; C2-C3-C4-O5 9°; C3-C4-C6-C7 71°; C9-C10-N11-C12 70°; C14-C15-O16-C17 64°, 1.37
- 4: C1-C2-C3-C4 -124°; C2-C3-C4-O5 -34°; C3-C4-C6-C7 -60°; C9-C10-N11-C12 -50°; C14-C15-O16-C17 80°, 5.15
- 5: C1-C2-C3-C4 107°; C2-C3-C4-O5 -87°; C3-C4-C6-C7 -38°; C9-C10-N11-C12 -56°; C14-C15-O16-C17 68°, 6.81

**C=CCC(=O)[C@]1(C#N)C[C@H](N(C)C)C[C@@H](OC)CN1**

- 1: C1-C2-C3-C4 -115°; C2-C3-C4-O5 -105°; C3-C4-C6-C7 21°; C9-C10-N11-C12 -51°; C14-C15-O16-C17 -64°, 0.00
- 2: C1-C2-C3-C4 125°; C2-C3-C4-O5 -8°; C3-C4-C6-C7 27°; C9-C10-N11-C12 -51°; C14-C15-O16-C17 -64°, 1.95
- 3: C1-C2-C3-C4 114°; C2-C3-C4-O5 72°; C3-C4-C6-C7 37°; C9-C10-N11-C12 74°; C14-C15-O16-C17 -155°; hydrogen bond N19-H···O5 2.12 Å, 3.54
- 4: C1-C2-C3-C4 -115°; C2-C3-C4-O5 -106°; C3-C4-C6-C7 20°; C9-C10-N11-C12 168°; C14-C15-O16-C17 -64°, 3.78
- 5: C1-C2-C3-C4 125°; C2-C3-C4-O5 -9°; C3-C4-C6-C7 28°; C9-C10-N11-C12 74°; C14-C15-O16-C17 -65°; hydrogen bond N19-H···O5 2.15 Å, 4.83

**C=CCC(=O)[C@]1(C#N)C[C@@H](N(C)C)C[C@H](OC)CN1**

- 1: C1-C2-C3-C4 39°; C2-C3-C4-O5 -92°; C3-C4-C6-C7 -30°; C9-C10-N11-C12 -68°; C14-C15-O16-C17 155°, 0.00
- 2: C1-C2-C3-C4 -114°; C2-C3-C4-O5 -63°; C3-C4-C6-C7 -47°; C9-C10-N11-C12 -66°; C14-C15-O16-C17 -69°, 3.35
- 3: C1-C2-C3-C4 -117°; C2-C3-C4-O5 -110°; C3-C4-C6-C7 26°; C9-C10-N11-C12 -162°; C14-C15-O16-C17 78°, 5.17
- 4: C1-C2-C3-C4 125°; C2-C3-C4-O5 22°; C3-C4-C6-C7 62°; C9-C10-N11-C12 167°; C14-C15-O16-C17 155°, 5.95
- 5: C1-C2-C3-C4 -129°; C2-C3-C4-O5 -34°; C3-C4-C6-C7 46°; C9-C10-N11-C12 -68°; C14-C15-O16-C17 157°, 7.13

**NC(=O)CC(=O)c1cccs1**

- 1: H12-N1-C2-O3 7°; N1-C2-C4-C5 57°; C2-C4-C5-O6 -81°; C4-C5-C7-C8 -4°, 0.00
- 2: H12-N1-C2-O3 169°; N1-C2-C4-C5 59°; C2-C4-C5-O6 -85°; C4-C5-C7-C8 -5°, 0.05
- 3: H12-N1-C2-O3 7°; N1-C2-C4-C5 62°; C2-C4-C5-O6 -93°; C4-C5-C7-C8 -7°, 0.17
- 4: H12-N1-C2-O3 7°; N1-C2-C4-C5 24°; C2-C4-C5-O6 -19°; C4-C5-C7-C8 -2°; hydrogen bond N1-H···O6 1.94 Å, 0.71
- 5: H12-N1-C2-O3 -9°; N1-C2-C4-C5 -45°; C2-C4-C5-O6 48°; C4-C5-C7-C8 -176°; hydrogen bond N1-H···O6 2.03 Å, 3.47

**CN(C)CSCc1ccc(Cl)cc1**

- 1: C1-N2-C4-S5 167°; N2-C4-S5-C6 -59°; C4-S5-C6-C7 -58°; S5-C6-C7-C8 -73°, 0.00
- 2: C1-N2-C4-S5 -64°; N2-C4-S5-C6 -94°; C4-S5-C6-C7 -58°; S5-C6-C7-C8 115°, 4.35
- 3: C1-N2-C4-S5 -65°; N2-C4-S5-C6 121°; C4-S5-C6-C7 -65°; S5-C6-C7-C8 -66°, 4.99
- 4: C1-N2-C4-S5 -65°; N2-C4-S5-C6 -97°; C4-S5-C6-C7 180°; S5-C6-C7-C8 -93°, 8.96
- 5: C1-N2-C4-S5 -65°; N2-C4-S5-C6 -91°; C4-S5-C6-C7 -166°; S5-C6-C7-C8 -85°, 9.26